Electron affinities of radicals (calculated, gas phase, 298.15 K, machine-learned potential, ±0.5 kcal/mol)

radical	anion	electron affinity (kcal/mol)
C1NC2C3=C(CCC2S1)[N]N=N3	C1NC2c3nn[n-]c3CCC2S1	81.7